Tautomers (computed, gas phase, 298.15 K, ±0.03 eV):

tautomer A                  tautomer B                  ΔH (A to B) (eV)  ΔG (A to B) (eV)
CC(O)=CCCC(Cl)c1ccc(Cl)cc1  CC(=O)CCCC(Cl)c1ccc(Cl)cc1  -0.449            -0.469
C=C(O)CCCC(Cl)c1ccc(Cl)cc1  CC(=O)CCCC(Cl)c1ccc(Cl)cc1  -0.512            -0.529
C=C(O)OCOc1cccc(N(C)C)c1    CC(=O)OCOc1cccc(N(C)C)c1    -1.099            -1.124